Calculated bonds broken and formed (isolated molecules, 298.15 K, bond dissociation enthalpies in kcal/mol, machine-learned potential, ±0.5 kcal/mol):

COC(=O)c1ccn[nH]1 + CCl → C + O=C(OCCl)c1ccn[nH]1; broken H-C in COC(=O)c1ccn[nH]1 99.5, C-Cl in CCl 83.6; formed H-C in C 104.7, C-Cl in O=C(OCCl)c1ccn[nH]1 81.9; ΔH 183.1 - 186.6 = -3.5 kcal/mol